## Computed tautomers (isolated molecules, 298.15 K, ±0.03 eV)

tautomer A	tautomer B	ΔH (A to B) (eV)	ΔG (A to B) (eV)
CC(C)(C)c1nc2cc(N)ccc2[nH]1	CC(C)(C)c1nc2ccc(N)cc2[nH]1	-0.016	-0.018
CC(C)(C)c1nc2c([nH]1)CC(=O)C=C2	CC(C)(C)c1nc2ccc(O)cc2[nH]1	-0.539	-0.523
CC(C)(C)C1=NC2=CCC(O)=CC2=N1	CC(C)(C)c1nc2ccc(O)cc2[nH]1	-1.087	-1.079
CC(C)(C)c1nc2c([nH]1)C=CC(=O)C2	CC(C)(C)c1nc2ccc(O)cc2[nH]1	-0.539	-0.523
CC(C)(C)c1nc2c([nH]1)=CC(=O)CC=2	CC(C)(C)c1nc2ccc(O)cc2[nH]1	-0.816	-0.784
CC(C)(C)c1nc2cc([N+](=O)[O-])ccc2[nH]1	CC(C)(C)c1nc2ccc([N+](=O)[O-])cc2[nH]1	-0.012	-0.006
CC(C)c1ccc2[nH]c(C#N)nc2c1	CC(C)c1ccc2nc(C#N)[nH]c2c1	-0.008	-0.008
CC(C)c1ccc2c(c1)=NC(C(=O)O)N=2	CC(C)c1ccc2nc(C(=O)O)[nH]c2c1	-1.563	-1.546
CC(C)c1ccc2[nH]c(C(=O)O)nc2c1	CC(C)c1ccc2nc(C(=O)O)[nH]c2c1	-0.009	-0.009
CC(C)c1ccc2c(c1)=NC(=C(O)O)N=2	CC(C)c1ccc2nc(C(=O)O)[nH]c2c1	-1.189	-1.196
CC(C)c1ccc2[nH]c(C(F)(F)F)nc2c1	CC(C)c1ccc2nc(C(F)(F)F)[nH]c2c1	-0.007	-0.006